## Reaction energies, calculated (isolated molecules, 298.15 K, from a machine-learned potential, ±2 kJ/mol)

reaction	ΔH (kJ/mol)
C#CCCCCC=O + hydrogen ([H][H]) ⇌ C#CCCCCCO	-67
C#CCCCCC=O + hydrogen peroxide (OO) ⇌ C#CCCCCC(=O)O + water (O)	-372